## Electron affinities of radicals, calculated (gas phase, 298.15 K, ±0.5 kcal/mol)

radical	anion	electron affinity (kcal/mol)
C=C[C](CSC)C(=O)NCC	C=C[C-](CSC)C(=O)NCC	45.2
C=CC(CSC)C(=O)[N]CC	C=CC(CSC)C(=O)[N-]CC	69.1
CC(CF)SC1=N[N]c2ccccc21	CC(CF)Sc1n[n-]c2ccccc12	67.6